Computed molecules in contact (isolated molecules, best geometry found, against the relaxed molecules far apart, ±0.4 kJ/mol)

| pair | binding energy (kJ/mol) |
| --- | --- |
| C=C[C@@H](S)C=O with N | 14 |
| C#C[C@@H](Cl)CC with Cl | 15 |
| CC#CCC=S with CNC | 18 |
| OC[C@@H](O)C[SiH3] with N | 32 |